**Tautomers (calculated, gas phase, 298.15 K, ±0.4 kcal/mol)**

{"tautomer_a": "O=C(O)CC(Br)CO", "tautomer_b": "OCC(Br)C=C(O)O", "delta_h_a_to_b_kcal_per_mol": 23.0, "delta_g_a_to_b_kcal_per_mol": 23.3, "b_at_equilibrium": "<1"}
{"tautomer_a": "N#CC(N)(O)CC=O", "tautomer_b": "N#CC(N)(O)C=CO", "delta_h_a_to_b_kcal_per_mol": 7.4, "delta_g_a_to_b_kcal_per_mol": 7.4, "b_at_equilibrium": "<1"}